Calculated forces (±0.2 kcal/mol/Å), one bond to hydrogen stretched or pressed. Atoms in the order of the SMILES, hydrogens last

molecule                         bond     relaxed length (Å)  length (Å)  force on H, away from its neighbour (kcal/mol/Å)  energy above the relaxed shape (kcal/mol)
C/N=C(\CC(=O)OC)C(F)F            C8–H17   1.087               1.195       -61.7                                             3.7
C=C(C)[C@@H]1C(=O)OC[C@H]1SC     C8–H18   1.085               0.955       149.5                                             8.5
Nc1ccc([C@@H]2C=C(C3CCC3)C2)cc1  C13–H29  1.090               1.003       84.8                                              3.4
C=C[C@@H](N/C=C\C(C)(C)C)SC      C8–H22   1.090               1.003       85.2                                              3.4